Enthalpies of isomers, calculated (gas phase, 298.15 K)

C6H9NO4 (±2 kJ/mol)

isomer: relative enthalpy (kJ/mol)
NCC(=O)CC(=O)CC(=O)O: 0.0
CC(=O)NCC(=O)OCC=O: 6.3
NC(=O)C(=O)/C=C/[C@H](O)CO: 66.1
COC(=O)[C@H]1CC(=O)N(O)C1: 125.5
CC(=O)OC/C=C\C[N+](=O)[O-]: 315.9

C13H22 (±2 kJ/mol)

C1CC[C@H]2C[C@H]3CCC[C@@H]3C[C@@H]2C1: 0.0
CC(C)/C=C/C=C/C=C/C(C)(C)C: 162.5

C7H9NO4 (±0.9 kJ/mol)

C=C(C)/C(O)=C/C(=O)C[N+](=O)[O-]: 0.0
C=C(C)/C(O)=C\C(=O)C[N+](=O)[O-]: 55.7

C12H15NO3S (±1.1 kJ/mol)

CC(=O)NC/C=C\c1cccc(S(C)(=O)=O)c1: 0.0
CC(=O)NC/C=C/c1cccc(S(C)(=O)=O)c1: 9.2

C14H21N2PS (±1.2 kJ/mol)

C#C[C@H]1CC[C@H]2C[C@@H](C#N)C[C@H](P(C)C)S[C@@H]2N1: 0.0
C#C[C@H]1CC[C@H]2C[C@H](C#N)C[C@@H](P(C)C)S[C@@H]2N1: 8.5
C#C[C@H]1CC[C@H]2C[C@H](C#N)C[C@@H](P(C)C)S[C@H]2N1: 14.8
C#C[C@H]1CC[C@H]2C[C@@H](C#N)C[C@@H](P(C)C)S[C@@H]2N1: 19.3

C9H14O2 (±0.9 kJ/mol)

O=C(O)[C@H]1CC[C@@H]1C1CCC1: 0.0
O=C(O)[C@H]1CC[C@H]1C1CCC1: 1.5

C10H18N2 (±0.9 kJ/mol)

C=C[C@H]1C[C@@H]2CCC[C@H]2[C@@H]1NN: 0.0
C=C[C@H]1C[C@H]2CCC[C@@H]2[C@H]1NN: 4.0
C=C[C@H]1C[C@H]2CCC[C@@H]2[C@@H]1NN: 4.4
C=C[C@H]1C[C@@H]2CCC[C@H]2[C@H]1NN: 11.9

C6H7NS (±1.5 kJ/mol)

Nc1ccc(S)cc1: 0.0
Cc1ncccc1S: 12.7
CSc1ccccn1: 21.0
C=Cc1ccc(N)s1: 78.5